Isomers (calculated, gas phase, 298.15 K, machine-learned potential, ±0.009 eV):

**C6H12N2O**

isomer: enthalpy above the lowest of these (eV)
- CC[C@H]1C(=O)N[C@@H]1CN: 0.000
- CC[C@H]1C(=O)N[C@H]1CN: 0.031

**C12H16O2**

- OC[C@H](CCc1ccccc1)[C@H]1CO1: 0.000
- OC[C@H](CCc1ccccc1)[C@@H]1CO1: 0.034